**Bond lengths and angles of CO/C=C\[C@@H](C=O)c1ccc(N)cc1, calculated (gas phase, atoms numbered as in the SMILES, hydrogens last)**

bond	length (Å)
C1-O2	1.417
O2-C3	1.362
C3=C4	1.331
C4-C5	1.498
C5-C6	1.513
C6=O7	1.207
C5-C8	1.519
C8:C9	1.392
C9:C10	1.389
C10:C11	1.395
C11-N12	1.397
C11:C13	1.397
C13:C14	1.387
C14:C8	1.395

angle	value (degrees)
C1-O2-C3	113.8
O2-C3-C4	121.6
C3-C4-C5	122.6
C4-C5-C6	112.3
C4-C5-C8	113.1
C6-C5-C8	107.5
C5-C6-O7	125.0
C5-C8-C9	121.3
C5-C8-C14	120.5
C9-C8-C14	118.2
C8-C9-C10	121.1
C9-C10-C11	120.5
C10-C11-N12	120.7
C10-C11-C13	118.7